## Bonds broken and formed, computed (isolated molecules, 298.15 K, bond dissociation enthalpies in kJ/mol, machine-learned potential, ±1.9 kJ/mol)

CC(=O)NC1CCS1 + hydrogen ([H][H]) → O=CNC1CCS1 + methane (C): ΔH -27 kJ/mol
  broken: C-C in CC(=O)NC1CCS1 371, H-H in hydrogen ([H][H]) 435
  formed: C-H in O=CNC1CCS1 395, C-H in methane (C) 438

CSCC(N)(O)F + methane (C) → CC(N)(O)F + dimethyl sulfide (CSC): ΔH 20 kJ/mol
  broken: C-C in CSCC(N)(O)F 362, C-H in methane (C) 438
  formed: C-C in CC(N)(O)F 389, C-H in dimethyl sulfide (CSC) 391

CC(O)C(=O)OCF + hydrogen ([H][H]) → water (O) + CCC(=O)OCF: ΔH -81 kJ/mol
  broken: O-C in CC(O)C(=O)OCF 371, H-H in hydrogen ([H][H]) 435
  formed: O-H in water (O) 496, C-H in CCC(=O)OCF 391